Relaxed molecules: calculated positions (bohr); atoms in the order of the SMILES, hydrogens last

COCCO/C=C/c1ccc(C(F)(F)F)cc1

30
COCCO/C=C/c1ccc(C(F)(F)F)cc1
C -0.389 -5.175 -10.264
O -0.301 -4.413 -7.714
C 1.847 -2.937 -7.210
C 1.761 -2.090 -4.501
O -0.144 -0.220 -4.270
C -0.579 0.671 -1.927
C 0.633 0.051 0.211
C 0.002 1.142 2.677
C 1.837 1.163 4.581
C 1.341 2.195 6.935
C -1.022 3.234 7.431
C -1.574 4.254 10.010
F -3.529 5.854 10.007
F 0.410 5.491 10.979
F -2.144 2.406 11.654
C -2.881 3.212 5.576
C -2.374 2.164 3.227
H -2.085 -6.301 -10.506
H -0.470 -3.541 -11.527
H 1.263 -6.316 -10.761
H 1.910 -1.283 -8.453
H 3.576 -4.041 -7.516
H 3.588 -1.297 -3.949
H 1.321 -3.694 -3.276
H -2.086 2.050 -1.959
H 2.202 -1.257 0.173
H 3.682 0.372 4.195
H 2.785 2.210 8.377
H -4.726 3.991 5.972
H -3.859 2.104 1.827

Double bond: C6=C7
Aromatic bonds: C8:C9, C8:C17, C9:C10, C10:C11, C11:C16, C16:C17

Angles: C1–O2–C3 112°, O2–C3–C4 109°, C3–C4–O5 108°, C4–O5–C6 116°, O5–C6–C7 128°, C6–C7–C8 123°, C7–C8–C9 119°, C7–C8–C17 123°, C9–C8–C17 118°, C8–C9–C10 121°, C9–C10–C11 120°, C10–C11–C12 119°, C10–C11–C16 120°, C12–C11–C16 121°, C11–C12–F13 112°, C11–C12–F14 112°, C11–C12–F15 112°, F13–C12–F14 107°, F13–C12–F15 107°, F14–C12–F15 106°, C11–C16–C17 120°, C8–C17–C16 121°

CSC#[N+][O-]

8
CSC#[N+][O-]
C 1.293 -2.327 0.834
S 0.466 0.688 2.208
C -0.983 2.063 -0.269
N -2.048 3.480 -1.582
O -3.148 4.861 -3.031
H 2.577 -2.066 -0.746
H 2.239 -3.365 2.333
H -0.393 -3.336 0.249

Triple bond: C3#N4

Angles: C1–S2–C3 100°, S2–C3–N4 164°, C3–N4–O5 177°

C=C(C)CC=C=CC=O

19
C=C(C)CC=C=CC=O
C -0.267 -2.595 5.094
C 0.457 -1.626 2.881
C 1.577 -3.203 0.815
C 0.175 1.155 2.326
C -1.791 1.624 0.313
C -1.307 2.640 -1.881
C -0.767 3.591 -4.114
C -0.053 1.913 -6.215
O 0.452 2.665 -8.313
H -0.079 -4.590 5.489
H -1.060 -1.412 6.560
H 1.664 -5.185 1.352
H 3.487 -2.560 0.371
H 0.471 -3.039 -0.917
H -0.379 2.148 4.045
H 1.976 1.935 1.694
H -3.717 1.061 0.732
H -0.838 5.602 -4.487
H -0.008 -0.119 -5.747

Double bonds: C1=C2, C5=C6, C6=C7, C8=O9

Angles: C1–C2–C3 123°, C1–C2–C4 121°, C3–C2–C4 116°, C2–C4–C5 111°, C4–C5–C6 124°, C5–C6–C7 178°, C6–C7–C8 120°, C7–C8–O9 123°